Distorted molecules, calculated positions (bohr) and forces (hartree/bohr, ±0.00018). Atoms in the order of the SMILES, hydrogens last

C#CCC/C(O)=C/CO

Energy above the relaxed shape: 0.1566 hartree

atom,x (bohr),y (bohr),z (bohr),Fx (hartree/bohr),Fy (hartree/bohr),Fz (hartree/bohr)
C1,-2.001,7.117,3.727,0.0173,0.3126,0.1263
C2,-2.103,5.254,2.859,-0.0327,-0.3547,-0.1647
C3,-2.374,2.496,1.610,0.0795,0.0462,0.0388
C4,0.428,1.871,0.160,-0.0629,0.1124,0.0276
C5,0.233,-0.390,-0.991,0.1415,-0.1959,0.0607
O6,-1.400,-0.929,-2.576,-0.1134,0.1040,-0.0478
C7,1.851,-2.590,-0.153,-0.0279,0.1140,-0.0081
C8,1.846,-5.125,-1.175,0.0735,0.0448,-0.0349
O9,1.159,-4.929,-3.680,-0.0368,-0.0334,-0.0296
H10,-1.948,9.108,4.141,0.0011,-0.0137,0.0059
H11,-3.737,2.386,0.124,-0.0139,0.0001,0.0020
H12,-2.509,1.174,3.273,-0.0068,0.0087,-0.0264
H13,0.905,3.477,-1.082,-0.0169,-0.0038,-0.0072
H14,1.998,1.985,1.286,0.0303,-0.0072,0.0440
H15,-1.298,-2.401,-3.363,0.0175,-0.0904,-0.0394
H16,2.977,-2.366,1.462,0.0166,0.0140,0.0198
H17,3.689,-6.089,-0.950,-0.0096,0.0032,0.0018
H18,0.559,-5.862,-0.073,-0.0743,-0.0689,0.0397
H19,2.542,-4.416,-4.660,0.0181,0.0079,-0.0083

C=C(C)CC(=N)CCO

Energy above the relaxed shape: 0.0189 hartree

atom,x (bohr),y (bohr),z (bohr),Fx (hartree/bohr),Fy (hartree/bohr),Fz (hartree/bohr)
C1,0.573,4.441,-3.370,0.0696,0.0002,0.0260
C2,1.161,3.363,-1.123,-0.0274,0.0000,-0.0014
C3,3.775,3.310,0.038,0.0000,-0.0141,-0.0122
C4,-0.946,2.005,0.403,0.0279,-0.0077,-0.0662
C5,-0.780,-0.878,0.014,-0.0230,0.0418,0.0616
N6,0.357,-1.989,-1.686,0.0162,-0.0350,-0.0326
C7,-2.051,-2.280,2.146,-0.0301,-0.0188,-0.0404
C8,-2.386,-5.071,1.476,-0.0196,-0.0152,0.0531
O9,-0.078,-6.341,1.313,-0.0019,-0.0091,0.0085
H10,-1.226,4.512,-4.121,-0.0341,-0.0004,-0.0131
H11,2.174,5.328,-4.409,-0.0182,-0.0057,0.0043
H12,5.173,4.190,-1.247,-0.0076,-0.0017,0.0113
H13,4.362,1.301,0.314,-0.0035,0.0139,-0.0007
H14,3.749,4.191,1.911,0.0026,0.0012,-0.0055
H15,-2.779,2.620,-0.251,-0.0064,0.0031,0.0004
H16,-0.725,2.417,2.292,0.0010,0.0076,0.0455
H17,1.112,-0.791,-2.944,0.0064,0.0093,-0.0093
H18,-1.086,-2.085,3.864,0.0190,0.0040,0.0239
H19,-3.951,-1.487,2.434,0.0040,0.0022,-0.0008
H20,-3.485,-6.040,3.103,0.0166,0.0156,-0.0255
H21,-3.520,-5.338,-0.188,-0.0046,0.0031,-0.0119
H22,0.737,-5.516,-0.050,0.0130,0.0057,-0.0149

C#CC[C@H]1C=C[C@@H]([SiH3])C=C1

Energy above the relaxed shape: 0.0090 hartree

atom,x (bohr),y (bohr),z (bohr),Fx (hartree/bohr),Fy (hartree/bohr),Fz (hartree/bohr)
C1,1.972,4.997,5.518,0.0002,-0.0043,-0.0033
C2,2.365,3.557,3.790,-0.0067,0.0084,0.0165
C3,2.754,1.719,1.827,0.0233,-0.0091,-0.0197
C4,1.178,-0.751,2.102,0.0075,0.0108,-0.0157
C5,-1.597,-0.149,2.029,0.0320,-0.0069,0.0110
C6,-3.044,-0.839,0.148,-0.0105,-0.0100,-0.0253
C7,-2.157,-2.217,-2.158,0.0248,0.0205,0.0063
Si8,-2.194,0.022,-4.919,0.0201,0.0074,-0.0089
C9,0.467,-3.227,-1.826,0.0001,-0.0221,-0.0267
C10,1.972,-2.567,0.054,0.0206,-0.0010,0.0148
H11,1.601,6.212,7.068,0.0007,0.0018,-0.0003
H12,4.841,1.245,1.775,-0.0222,0.0025,-0.0007
H13,2.297,2.575,-0.022,0.0022,-0.0040,0.0063
H14,1.670,-1.551,3.894,0.0020,-0.0053,0.0145
H15,-2.258,0.845,3.640,-0.0107,0.0086,0.0091
H16,-4.983,-0.357,0.117,-0.0190,0.0054,0.0037
H17,-3.430,-3.640,-2.723,-0.0177,-0.0230,-0.0021
H18,-4.692,1.084,-5.305,-0.0100,0.0025,-0.0003
H19,-0.395,2.166,-4.399,-0.0056,-0.0077,-0.0016
H20,-1.402,-1.254,-7.344,-0.0025,0.0026,0.0099
H21,1.184,-4.608,-3.260,-0.0085,0.0147,0.0132
H22,3.924,-3.367,0.172,-0.0198,0.0082,-0.0007

C=CO[C@@H](C=C)CC

Energy above the relaxed shape: 0.0067 hartree

atom,x (bohr),y (bohr),z (bohr),Fx (hartree/bohr),Fy (hartree/bohr),Fz (hartree/bohr)
C1,-0.479,-2.766,4.068,0.0093,0.0057,-0.0083
C2,1.680,-2.464,2.767,0.0022,-0.0149,0.0198
O3,2.133,-1.039,0.737,-0.0083,0.0122,-0.0176
C4,0.004,0.352,-0.319,0.0136,0.0104,0.0242
C5,-0.498,2.674,1.296,0.0291,0.0190,0.0005
C6,-2.745,3.464,2.062,-0.0110,-0.0388,-0.0172
C7,0.708,1.040,-2.981,-0.0096,0.0068,-0.0132
C8,1.080,-1.292,-4.638,0.0139,0.0062,-0.0110
H9,-0.437,-3.988,5.676,-0.0008,-0.0046,0.0044
H10,-2.191,-1.758,3.648,-0.0018,0.0000,-0.0002
H11,3.405,-3.477,3.353,-0.0108,0.0069,-0.0047
H12,-1.633,-0.857,-0.305,-0.0086,-0.0072,-0.0003
H13,1.168,3.907,1.745,-0.0129,-0.0169,-0.0073
H14,-4.332,2.231,1.645,-0.0037,0.0034,0.0007
H15,-3.159,5.104,3.075,0.0014,0.0238,0.0135
H16,2.432,2.172,-2.947,-0.0016,0.0015,0.0000
H17,-0.872,2.259,-3.721,0.0165,-0.0112,0.0048
H18,-0.630,-2.396,-4.722,-0.0059,-0.0047,-0.0013
H19,1.648,-0.779,-6.583,-0.0071,0.0003,0.0089
H20,2.612,-2.495,-3.954,-0.0040,0.0021,0.0043

N#Cc1ccc([C@@H](C#N)CCCO)cc1

Energy above the relaxed shape: 0.0526 hartree

atom,x (bohr),y (bohr),z (bohr),Fx (hartree/bohr),Fy (hartree/bohr),Fz (hartree/bohr)
N1,0.548,-11.625,1.720,-0.0019,0.0637,-0.0251
C2,0.415,-9.462,1.085,-0.0034,-0.0983,0.0413
C3,0.121,-6.870,0.792,-0.0409,0.0332,-0.0380
C4,-2.408,-5.706,0.541,0.0587,0.0009,0.0195
C5,-2.640,-3.149,0.105,-0.0341,-0.0178,-0.0066
C6,-0.508,-1.731,-0.552,-0.0006,0.0173,0.0235
C7,-0.777,1.081,-0.871,0.0339,0.0084,0.0028
C8,-3.273,1.795,-1.677,-0.0547,0.0214,-0.0252
N9,-5.280,2.452,-2.398,0.0441,-0.0150,0.0183
C10,-0.002,2.635,1.653,-0.0650,-0.0152,-0.0481
C11,-0.232,5.404,1.191,0.0198,0.0528,0.0168
C12,1.320,6.549,-1.093,-0.0091,-0.0925,0.0079
O13,3.717,5.237,-1.105,0.0038,0.0092,0.0052
C14,1.877,-2.733,-0.422,0.0108,-0.0632,0.0017
C15,2.175,-5.521,0.079,0.0064,0.0943,-0.0082
H16,-3.881,-6.898,1.061,-0.0294,-0.0134,0.0043
H17,-4.621,-2.306,0.132,0.0324,-0.0096,-0.0029
H18,0.606,1.537,-2.430,-0.0147,0.0057,0.0170
H19,1.804,2.092,2.029,0.0519,-0.0127,0.0134
H20,-1.272,2.028,3.180,0.0043,0.0016,-0.0044
H21,-2.187,6.110,0.946,0.0077,-0.0095,0.0038
H22,0.536,6.296,3.008,-0.0116,-0.0052,-0.0245
H23,1.561,8.472,-0.876,-0.0001,0.0409,-0.0015
H24,0.401,5.850,-2.838,-0.0035,0.0213,0.0049
H25,4.868,6.132,-2.189,-0.0026,-0.0013,0.0014
H26,3.588,-1.614,-0.746,-0.0093,-0.0038,-0.0015
H27,4.069,-6.176,-0.085,0.0075,-0.0131,0.0042

Br[C@@H](CCc1ccncc1)Oc1ccccc1

Energy above the relaxed shape: 0.0935 hartree

atom,x (bohr),y (bohr),z (bohr),Fx (hartree/bohr),Fy (hartree/bohr),Fz (hartree/bohr)
Br1,4.749,-4.729,-1.579,-0.0058,0.0029,0.0041
C2,2.807,-1.417,-0.575,0.1096,-0.0056,-0.0178
C3,5.089,0.258,0.645,-0.0933,0.0183,-0.0752
C4,3.654,2.643,1.442,0.0561,0.0470,-0.0304
C5,1.661,2.326,3.265,-0.0671,0.0047,-0.0341
C6,1.993,2.038,5.708,0.0149,-0.0212,0.0767
C7,-0.197,1.562,7.441,0.0999,0.0103,-0.0222
N8,-2.403,1.457,6.632,-0.0733,0.0000,-0.0417
C9,-2.803,1.880,4.005,-0.0704,-0.0167,0.0668
C10,-0.980,2.325,2.415,0.0620,0.0056,-0.0138
O11,1.888,-0.459,-2.694,-0.0029,0.0286,-0.0133
C12,-0.423,-1.203,-3.556,-0.0286,-0.0088,0.0177
C13,-1.712,0.398,-5.207,0.0096,0.0177,-0.0325
C14,-4.097,-0.210,-6.218,0.0279,-0.0147,0.0280
C15,-5.214,-2.554,-5.310,-0.0920,0.0953,-0.1152
C16,-4.078,-3.905,-3.701,0.0639,-0.0966,0.1129
C17,-1.703,-3.268,-2.630,0.0281,-0.0361,0.0206
H18,1.601,-2.171,0.710,-0.0416,-0.0141,0.0372
H19,5.863,-0.749,2.052,0.0248,-0.0344,0.0548
H20,6.478,0.624,-0.806,0.0004,0.0017,-0.0036
H21,3.041,3.780,-0.266,-0.0001,-0.0218,0.0154
H22,5.091,3.964,2.210,-0.0051,-0.0065,0.0033
H23,3.988,1.914,6.426,-0.0237,0.0042,-0.0011
H24,0.306,1.219,9.384,-0.0073,0.0001,0.0071
H25,-4.874,1.788,3.425,0.0333,0.0023,0.0087
H26,-1.457,2.667,0.519,0.0000,0.0032,-0.0248
H27,-0.575,2.039,-5.918,-0.0183,-0.0134,0.0074
H28,-4.810,1.162,-7.562,-0.0105,-0.0105,0.0013
H29,-7.169,-3.146,-5.994,0.0308,0.0112,0.0067
H30,-4.901,-5.700,-2.939,0.0048,0.0200,-0.0110
H31,-0.691,-4.619,-1.194,-0.0262,0.0271,-0.0321

CCC[C@@H](C#N)C(C)(C)C

Energy above the relaxed shape: 0.0116 hartree

atom,x (bohr),y (bohr),z (bohr),Fx (hartree/bohr),Fy (hartree/bohr),Fz (hartree/bohr)
C1,-0.004,-1.110,-6.852,-0.0432,0.0154,0.0040
C2,-0.655,-2.061,-4.160,0.0240,0.0173,-0.0135
C3,0.144,-0.118,-2.151,-0.0248,-0.0133,0.0015
C4,-0.527,-1.082,0.538,0.0105,0.0001,-0.0133
C5,0.908,-3.430,1.032,0.0048,-0.0039,0.0023
N6,2.135,-5.215,1.403,-0.0077,0.0095,-0.0024
C7,-0.032,0.867,2.576,0.0148,0.0246,0.0467
C8,2.789,1.703,2.761,-0.0172,-0.0332,-0.0245
C9,-1.637,3.260,2.243,-0.0214,-0.0129,-0.0185
C10,-0.740,-0.234,5.197,-0.0043,-0.0245,-0.0174
H11,-1.127,0.684,-7.212,0.0148,-0.0183,0.0028
H12,1.961,-0.669,-7.131,0.0076,-0.0032,-0.0001
H13,-0.722,-2.482,-8.234,0.0093,0.0038,0.0013
H14,0.377,-3.804,-3.887,0.0000,-0.0066,0.0052
H15,-2.654,-2.446,-4.024,-0.0061,-0.0013,0.0007
H16,2.140,0.292,-2.297,0.0044,0.0015,0.0001
H17,-0.958,1.615,-2.452,0.0064,-0.0027,-0.0009
H18,-2.534,-1.562,0.596,-0.0004,-0.0007,-0.0014
H19,3.095,2.991,4.227,0.0001,0.0163,0.0280
H20,3.998,0.039,3.016,-0.0002,0.0053,-0.0009
H21,3.300,2.693,1.075,0.0074,0.0030,-0.0140
H22,-1.149,4.238,0.500,0.0040,0.0055,0.0032
H23,-3.661,2.731,1.972,0.0112,0.0027,0.0057
H24,-1.538,4.539,3.855,0.0043,-0.0025,-0.0018
H25,-2.701,-0.920,5.107,0.0026,0.0042,0.0039
H26,-0.559,1.116,6.719,0.0020,0.0040,0.0013
H27,0.415,-1.931,5.590,-0.0026,0.0099,0.0016

COCC(=O)C(=O)C[C@@H]1CO1

Energy above the relaxed shape: 0.0227 hartree

atom,x (bohr),y (bohr),z (bohr),Fx (hartree/bohr),Fy (hartree/bohr),Fz (hartree/bohr)
C1,4.104,2.009,-3.877,-0.0303,0.0059,-0.0007
O2,2.762,-0.082,-4.942,-0.0032,-0.0065,0.0037
C3,0.473,-0.673,-3.712,0.0197,0.0493,0.0248
C4,0.869,-1.847,-1.104,0.0603,-0.0096,0.0216
O5,2.988,-2.351,-0.100,-0.0673,0.0163,-0.0353
C6,-1.528,-2.345,0.372,-0.0103,-0.0009,0.0034
O7,-3.544,-2.578,-0.700,0.0064,0.0006,-0.0014
C8,-1.258,-2.386,3.210,-0.0883,-0.0196,-0.0134
C9,-1.387,0.217,4.146,0.0416,0.0001,0.0359
C10,-3.108,2.091,3.351,-0.0393,-0.0028,-0.0472
O11,-0.597,2.091,2.340,0.0044,0.0094,0.0073
H12,4.633,1.717,-1.921,0.0022,-0.0046,0.0024
H13,2.849,3.699,-3.957,0.0094,-0.0070,-0.0002
H14,5.729,2.293,-5.046,0.0081,0.0013,-0.0047
H15,-0.616,-1.897,-4.846,-0.0111,-0.0150,-0.0147
H16,-0.682,1.167,-3.411,0.0134,-0.0283,-0.0019
H17,0.359,-3.320,3.643,0.0517,-0.0224,0.0182
H18,-2.962,-3.517,3.999,0.0282,0.0169,-0.0128
H19,-0.516,0.481,6.025,-0.0050,0.0000,-0.0105
H20,-3.680,3.605,4.548,0.0019,0.0099,0.0068
H21,-4.483,1.540,1.841,0.0076,0.0069,0.0185